Tautomeric equilibria (computed, gas phase, 298.15 K, machine-learned potential, ±0.3 kcal/mol):

tautomer A	tautomer B	ΔH (A to B) (kcal/mol)	ΔG (A to B) (kcal/mol)
CSCPC(C)=O	C=C(O)PCSC	10.3	11.5